Electron affinities of radicals, calculated (isolated molecules, 298.15 K, from a machine-learned potential, ±2 kJ/mol)

| radical | anion | electron affinity (kJ/mol) |
| --- | --- | --- |
| C=C[C](N)C(=O)NC[N+](=O)[O-] | C=C[C-](N)C(=O)NC[N+](=O)[O-] | 181 |
| C=CC(N)C(=O)[N]C[N+](=O)[O-] | C=CC(N)C(=O)[N-]C[N+](=O)[O-] | 364 |
| C=C[C](N)C(=O)NC[SiH3] | C=C[C-](N)C(=O)NC[SiH3] | 142 |
| C=CC(N)C(=O)[N]C[SiH3] | C=CC(N)C(=O)[N-]C[SiH3] | 285 |
| C=CC[C](N)C(=O)NC | C=CC[C-](N)C(=O)NC | 101 |
| C=CCC([NH])C(=O)NC | C=CCC([NH-])C(=O)NC | 156 |
| C=CCC(N)C(=O)[N]C | C=CCC(N)C(=O)[N-]C | 279 |
| C=CC[C](N)C(=O)NCCl | C=CC[C-](N)C(=O)NCCl | 148 |
| C=CCC(N)C(=O)[N]CCl | C=CCC(N)C(=O)[N-]CCl | 329 |
| C=CC[C](N)C(=O)NCS(C)(=O)=O | C=CC[C-](N)C(=O)NCS(C)(=O)=O | 152 |
| C=CCC(N)C(=O)[N]CS(C)(=O)=O | C=CCC(N)C(=O)[N-]CS(C)(=O)=O | 367 |
| C=CCC(N)C(=O)N[CH]S(C)(=O)=O | C=CCC(N)C(=O)N[CH-]S(C)(=O)=O | 195 |
| [CH2]S(=O)(=O)CNC(=O)C(N)CC=C | C=CCC(N)C(=O)NCS([CH2-])(=O)=O | 244 |
| C=CCC[N]C(=O)C(N)C(C)(C)C | C=CCC[N-]C(=O)C(N)C(C)(C)C | 292 |
| C=CCCNC(=O)[C](N)C(C)(C)C | C=CCCNC(=O)[C-](N)C(C)(C)C | 103 |
| C=CC[N]C(=O)C(N)Br | C=CC[N-]C(=O)C(N)Br | 317 |
| C=CC[N]C(=O)C(N)C(=O)OC | C=CC[N-]C(=O)C(N)C(=O)OC | 311 |
| C=CCNC(=O)[C](N)C(=O)OC | C=CCNC(=O)[C-](N)C(=O)OC | 165 |
| C=CCNC(=O)C([NH])C(=O)OC | C=CCNC(=O)C([NH-])C(=O)OC | 183 |